# Conformers, calculated (gas phase, atoms numbered as in the SMILES, hydrogens last, machine-learned potential, ±0.004 eV)

## N#CN1CCC[C@@H](S)C[C@@H](Cc2ccc3c(c2)CCCC3)C1

conformer: shape | relative energy (eV)
1: C6-C7-S8-H30 66°; C9-C10-C11-C12 -179°; C10-C11-C12-C13 -109° | 0.000
2: C6-C7-S8-H30 175°; C9-C10-C11-C12 -66°; C10-C11-C12-C13 -71° | 0.001
3: C6-C7-S8-H30 -60°; C9-C10-C11-C12 -178°; C10-C11-C12-C13 66° | 0.016
4: C6-C7-S8-H30 -50°; C9-C10-C11-C12 -66°; C10-C11-C12-C13 106° | 0.028
5: C6-C7-S8-H30 -51°; C9-C10-C11-C12 180°; C10-C11-C12-C13 71° | 0.031

## N#CN1CCC[C@@H](S)C[C@H](Cc2ccc3c(c2)CCCC3)C1

1: C6-C7-S8-H30 70°; C9-C10-C11-C12 173°; C10-C11-C12-C13 114° | 0.000
2: C6-C7-S8-H30 68°; C9-C10-C11-C12 62°; C10-C11-C12-C13 62° | 0.019
3: C6-C7-S8-H30 69°; C9-C10-C11-C12 65°; C10-C11-C12-C13 68° | 0.019
4: C6-C7-S8-H30 172°; C9-C10-C11-C12 59°; C10-C11-C12-C13 54° | 0.053
5: C6-C7-S8-H30 65°; C9-C10-C11-C12 178°; C10-C11-C12-C13 107° | 0.061

## N#CN1CCC[C@@]2(F)CS[C@@H](OC(=O)c3nnns3)C[C@@H]12

1: S10-C11-O12-C13 -149°; C11-O12-C13-O14 3°; O12-C13-C15-N16 -5°; C6 on C7 equatorial; F8 on C7 axial; O12 on C11 axial; N3 on C21 axial | 0.000
2: S10-C11-O12-C13 -152°; C11-O12-C13-O14 0°; O12-C13-C15-N16 2°; C6 on C7 axial; F8 on C7 equatorial; O12 on C11 equatorial; N3 on C21 equatorial | 0.227
3: S10-C11-O12-C13 -149°; C11-O12-C13-O14 0°; O12-C13-C15-N16 6°; C6 on C7 axial; F8 on C7 equatorial; O12 on C11 equatorial; N3 on C21 equatorial | 0.249
4: S10-C11-O12-C13 -74°; C11-O12-C13-O14 -3°; O12-C13-C15-N16 -3° | 0.271
5: S10-C11-O12-C13 -154°; C11-O12-C13-O14 1°; O12-C13-C15-N16 6° | 0.294

## N#CN1CCCOC1

1: differs in other angles | 0.000
2: differs in other angles | 0.058
3: differs in other angles | 0.279